Bonds broken and formed, computed (gas phase, 298.15 K, bond dissociation enthalpies in kcal/mol, ±0.5 kcal/mol):

N#CN1C=CCC1 + water (O) -> N#CN1CCC=C1O + hydrogen ([H][H]); broken C-H in N#CN1C=CCC1 118.6, O-H in water (O) 118.6; formed C-O in N#CN1CCC=C1O 117.7, H-H in hydrogen ([H][H]) 104.1; ΔH 237.2 - 221.8 = 15.4 kcal/mol

NC(=O)N1C=CCC1 + hydrogen fluoride (F) -> NF + O=CN1C=CCC1; broken N-C in NC(=O)N1C=CCC1 96.2, F-H in hydrogen fluoride (F) 136.3; formed N-F in NF 69.7, C-H in O=CN1C=CCC1 94.3; ΔH 232.5 - 164.0 = 68.5 kcal/mol

O=C(O)CN1C=CCC1 + bromine (BrBr) -> O=C(O)CBr + BrN1C=CCC1; broken C-N in O=C(O)CN1C=CCC1 60.5, Br-Br in bromine (BrBr) 46.0; formed C-Br in O=C(O)CBr 62.0, N-Br in BrN1C=CCC1 31.3; ΔH 106.5 - 93.3 = 13.2 kcal/mol